**Computed vibrations (isolated molecules, harmonic)**

N[C@@]1(NC(=O)[C@@H](Br)C(=O)O)CCCN1, C7H12BrN3O3

Harmonic vibrations (cm^-1): 24, 46, 50, 75, 116, 132, 136, 168, 233, 263, 276, 308, 372, 393, 406, 462, 490, 550, 574, 596, 622, 669, 728, 743, 802, 810, 836, 849, 895, 901, 911, 930, 946, 988, 1015, 1027, 1068, 1098, 1138, 1169, 1178, 1204, 1224, 1261, 1275, 1281, 1314, 1339, 1343, 1361, 1410, 1471, 1478, 1497, 1505, 1535, 1539, 1671, 1698, 1838, 3027, 3062, 3072, 3101, 3129, 3145, 3149, 3393, 3488, 3567, 3571, 3618
Zero-point energy: 130.9 kcal/mol
Entropy at 298.15 K (vibrations below 60 cm^-1 counted as 60): 503.2 J/(mol K)
Rotational constants (GHz): 0.920, 0.285, 0.253

c1ccc(OCSSCc2cccs2)cc1, C12H12OS3

Harmonic vibrations (cm^-1): 13, 36, 50, 60, 77, 90, 119, 170, 194, 238, 297, 304, 335, 366, 418, 485, 487, 519, 529, 567, 573, 610, 623, 656, 700, 703, 708, 718, 762, 765, 792, 832, 852, 870, 898, 902, 919, 957, 979, 999, 1015, 1043, 1062, 1071, 1095, 1106, 1137, 1171, 1196, 1215, 1244, 1253, 1280, 1283, 1325, 1354, 1361, 1392, 1462, 1477, 1482, 1493, 1533, 1578, 1639, 1650, 3037, 3048, 3122, 3150, 3186, 3193, 3203, 3208, 3212, 3223, 3224, 3253
Zero-point energy: 133.2 kcal/mol
Entropy at 298.15 K (vibrations below 60 cm^-1 counted as 60): 526.4 J/(mol K)
Rotational constants (GHz): 0.514, 0.354, 0.250